Computed conformers of CC(C)(C)[C@H]1NC[C@H]([C@@H](N)CO)O1 (isolated molecules, atoms numbered as in the SMILES, hydrogens last, machine-learned potential, ±0.4 kJ/mol)

{"conformer": "1", "shape": "C1-C2-C5-N6 -61°; C7-C8-C9-N10 -55°; C8-C9-N10-H29 -163°; C8-C9-C11-O12 -68°; C9-C11-O12-H33 -41°; hydrogen bond O12-H···N10 2.22 Å", "energy_above_the_lowest_kj_per_mol": 0.0}
{"conformer": "2", "shape": "C1-C2-C5-N6 65°; C7-C8-C9-N10 68°; C8-C9-N10-H29 177°; C8-C9-C11-O12 73°; C9-C11-O12-H33 -47°; hydrogen bond O12-H···O13 1.97 Å", "energy_above_the_lowest_kj_per_mol": 2.5}
{"conformer": "3", "shape": "C1-C2-C5-N6 -58°; C7-C8-C9-N10 158°; C8-C9-N10-H29 -171°; C8-C9-C11-O12 -74°; C9-C11-O12-H33 53°; hydrogen bond O12-H···O13 1.94 Å", "energy_above_the_lowest_kj_per_mol": 4.0}
{"conformer": "4", "shape": "C1-C2-C5-N6 -178°; C7-C8-C9-N10 64°; C8-C9-N10-H29 -172°; C8-C9-C11-O12 -63°; C9-C11-O12-H33 -41°; hydrogen bond O12-H···N10 2.24 Å", "energy_above_the_lowest_kj_per_mol": 4.9}
{"conformer": "5", "shape": "C1-C2-C5-N6 64°; C7-C8-C9-N10 63°; C8-C9-N10-H29 -74°; C8-C9-C11-O12 180°; C9-C11-O12-H33 177°", "energy_above_the_lowest_kj_per_mol": 6.2}